Computed enthalpies of isomers (isolated molecules, 298.15 K, ±0.3 kcal/mol)

**C18H23N3O2**

isomer: enthalpy above the lowest of these (kcal/mol)
C#C[C@H]1N[C@H](Oc2cccc3c2CN(C)CC3)CC[C@H]1C(N)=O: 0.0
C#C[C@H]1N[C@H](Oc2cccc3c2CN(C)CC3)CC[C@@H]1C(N)=O: 0.8
C#C[C@H]1N[C@@H](Oc2cccc3c2CN(C)CC3)CC[C@H]1C(N)=O: 0.8
C#C[C@H]1N[C@@H](Oc2cccc3c2CN(C)CC3)CC[C@@H]1C(N)=O: 2.8

**C13H25NS**

CN(C)[C@H]1CCC[C@H](SCC2CC2)CC1: 0.0
CN(C)[C@H]1CCC[C@@H](SCC2CC2)CC1: 0.4

**C13H22S3**

CC(C)[C@H]1C[C@H]2CCS[C@H]3CCCS[C@@]23S1: 0.0
CC(C)[C@H]1C[C@H]2CCS[C@H]3CCCS[C@]23S1: 0.7
CC(C)[C@H]1C[C@H]2CCS[C@@H]3CCCS[C@]23S1: 2.5
CC(C)[C@H]1C[C@@H]2CCS[C@H]3CCCS[C@@]23S1: 3.5